# Calculated enthalpies of isomers (gas phase, 298.15 K)

## C10H18O3 (±1 kJ/mol)

isomer: ΔH relative to the lowest isomer listed (kJ/mol)
CC(=O)CC[C@H](O)[C@@H](O)C1CCC1: 0
CC(=O)CC[C@H](O)[C@H](O)C1CCC1: 3

## C5H9NOS (±1.5 kJ/mol)

N#C[C@H](S)CCCO: 0
COC[C@H](C#N)CS: 31
C[S@](=O)CCCC#N: 37
CSC/N=C/CC=O: 55

## C9H8F2O2S (±3 kJ/mol)

CSc1c(C(=O)O)cccc1C(F)F: 0
O=C1OC[C@H](C(F)F)[C@H]1c1cccs1: 33
O=C(/C=C/C(F)F)OCc1cccs1: 100

## C6H5N3O (±0.8 kJ/mol)

N#C/C=N/C(=O)CCC#N: 0
N#C/C=N\C(=O)CCC#N: 2